A distorted molecule: calculated positions (Å), displacements from the relaxed shape (Å), forces (kcal/mol/Å, ±0.2) and work on the way back, half of force times distance (kcal/mol); atoms in the order of the SMILES, hydrogens last

CC(=O)C[C@H](Cl)CCC(F)(F)F:

atom	x (Å)	y (Å)	z (Å)	dx (Å)	dy (Å)	dz (Å)	Fx (kcal/mol/Å)	Fy (kcal/mol/Å)	Fz (kcal/mol/Å)	work (kcal/mol)
C1	-3.404	-1.757	0.315	0.007	0.001	0.013	-83.7	4.8	-8.8	0.3
C2	-2.662	-0.567	0.645	-0.067	-0.035	0.062	32.8	101.7	-30.6	3.8
O3	-3.091	0.623	0.656	-0.011	0.052	-0.039	15.1	-82.0	8.3	2.4
C4	-1.146	-0.759	0.746	-0.057	-0.043	0.021	50.3	-11.2	-25.0	1.5
C5	-0.268	0.241	-0.129	0.064	-0.020	0.021	-134.1	45.9	-5.8	4.8
Cl6	-0.682	-0.088	-1.850	-0.003	0.053	0.024	-0.8	-4.9	-8.6	0.2
C7	1.121	0.279	0.051	-0.041	0.048	-0.049	103.1	-83.5	60.1	5.6
C8	1.942	1.256	-0.728	0.016	0.012	0.012	19.4	-83.4	-14.3	0.4
C9	3.411	1.294	-0.408	0.022	0.028	-0.007	-110.3	-90.2	63.4	2.7
F10	3.565	1.614	0.859	-0.038	0.006	-0.019	15.9	21.3	37.0	0.6
F11	3.976	2.061	-1.159	-0.076	-0.084	0.001	84.8	114.1	-87.8	8.1
F12	3.954	0.112	-0.550	-0.009	0.042	0.036	22.6	-48.9	-4.3	1.2
H13	-4.512	-1.507	0.236	-0.043	0.007	-0.050	30.7	-8.8	5.7	0.8
H14	-3.262	-2.524	1.026	-0.052	-0.002	-0.028	3.8	-19.2	22.1	0.4
H15	-3.130	-2.183	-0.629	-0.025	-0.017	0.033	13.0	1.7	-14.6	0.4
H16	-0.880	-0.528	1.766	-0.042	-0.015	-0.004	5.2	-5.2	12.5	0.1
H17	-0.738	-1.809	0.446	0.049	-0.071	-0.049	-24.9	36.0	17.6	2.3
H18	-0.695	1.299	0.013	0.044	0.037	0.020	7.9	-34.9	-0.6	0.5
H19	1.303	0.418	1.144	-0.014	-0.028	-0.017	-3.0	5.2	-12.7	-0.1
H20	1.516	-0.814	-0.075	-0.024	-0.040	0.015	-8.2	40.3	-3.1	0.7
H21	1.877	0.982	-1.760	0.038	-0.033	0.039	-4.2	7.3	-17.7	0.5
H22	1.595	2.162	-0.524	0.051	-0.091	0.055	-35.4	94.0	7.1	5.0

Sum of the work: 42.4 kcal/mol. Energy above the relaxed shape: 40.7 kcal/mol